## Acidities, calculated (isolated molecules, 298.15 K, ±0.5 kcal/mol)

### C#CCC(=S)CC(F)F

| ion formed | atom | deprotonation enthalpy (kcal/mol) |
| --- | --- | --- |
| [C-]#CCC(=S)CC(F)F | C | 364.1 |

### C#CCC(=S)CCOC

| ion formed | atom | deprotonation enthalpy (kcal/mol) |
| --- | --- | --- |
| [C-]#CCC(=S)CCOC | C | 368.0 |